Electron affinities of radicals (computed, gas phase, 298.15 K, ±0.02 eV)

radical: anion; electron affinity (eV)
- [C]#CC=CNCC=C: [C-]#CC=CNCC=C; 2.487
- C#CC=C[N]CC=C: C#CC=C[N-]CC=C; 1.785